## Vibrations (calculated, isolated molecules, harmonic)

### O=C[C@H]1CCC=C[C@@H]1C(F)F, C8H10F2O

Frequencies (harmonic, cm-1): 65, 82, 94, 155, 183, 231, 247, 332, 373, 409, 419, 506, 560, 642, 694, 742, 770, 842, 872, 912, 945, 962, 997, 1037, 1058, 1078, 1083, 1127, 1141, 1170, 1198, 1229, 1256, 1295, 1305, 1331, 1376, 1380, 1391, 1407, 1415, 1435, 1438, 1485, 1499, 1707, 1776, 2922, 3013, 3023, 3032, 3039, 3072, 3084, 3129, 3167, 3194
Zero-point energy: 444.6 kJ/mol
Entropy at 298.15 K (vibrations below 60 cm^-1 counted as 60): 417.1 J/(mol K)
Rotational constants (GHz): 1.311, 1.049, 0.689

### O=C[C@H]1CCC=C[C@H]1C1CCC1, C11H16O

Frequencies (harmonic, cm-1): 58, 81, 95, 146, 154, 192, 229, 252, 304, 350, 390, 465, 482, 553, 625, 669, 713, 751, 779, 794, 828, 898, 912, 930, 942, 945, 960, 983, 989, 998, 1044, 1049, 1068, 1096, 1108, 1133, 1155, 1198, 1205, 1229, 1241, 1259, 1262, 1265, 1276, 1288, 1298, 1316, 1323, 1341, 1376, 1391, 1404, 1425, 1428, 1483, 1485, 1491, 1501, 1518, 1700, 1776, 2908, 2983, 2998, 3016, 3044, 3045, 3052, 3059, 3070, 3070, 3105, 3115, 3121, 3134, 3149, 3171
Zero-point energy: 649.8 kJ/mol
Entropy at 298.15 K (vibrations below 60 cm^-1 counted as 60): 437.3 J/(mol K)
Rotational constants (GHz): 1.250, 0.817, 0.549

### O=C[C@H]1CCC=C[C@@H]1C1CCC1, C11H16O

Frequencies (harmonic, cm-1): 60, 71, 88, 136, 140, 164, 211, 283, 312, 349, 393, 461, 479, 558, 638, 689, 710, 762, 789, 792, 820, 878, 910, 919, 937, 940, 962, 984, 991, 1004, 1025, 1047, 1078, 1093, 1116, 1134, 1167, 1176, 1203, 1212, 1232, 1258, 1264, 1265, 1271, 1291, 1299, 1318, 1329, 1363, 1379, 1388, 1400, 1425, 1431, 1482, 1482, 1490, 1495, 1517, 1699, 1776, 2899, 2978, 2997, 3040, 3044, 3045, 3049, 3056, 3070, 3076, 3105, 3110, 3116, 3132, 3149, 3170
Zero-point energy: 649.4 kJ/mol
Entropy at 298.15 K (vibrations below 60 cm^-1 counted as 60): 441.1 J/(mol K)
Rotational constants (GHz): 1.711, 0.610, 0.532

### O=C[C@H]1CCC=C[C@@H]1c1ccccc1, C13H14O

Frequencies (harmonic, cm-1): 38, 62, 84, 97, 152, 203, 233, 282, 300, 355, 369, 411, 420, 529, 543, 607, 628, 676, 708, 714, 741, 775, 836, 854, 862, 900, 932, 944, 955, 987, 990, 1005, 1005, 1020, 1045, 1052, 1068, 1101, 1102, 1130, 1172, 1184, 1200, 1218, 1229, 1253, 1282, 1300, 1301, 1341, 1366, 1373, 1379, 1397, 1416, 1430, 1484, 1488, 1496, 1531, 1632, 1652, 1700, 1777, 2911, 3014, 3018, 3031, 3039, 3068, 3082, 3154, 3166, 3175, 3180, 3188, 3197, 3206
Zero-point energy: 620.5 kJ/mol
Entropy at 298.15 K (vibrations below 60 cm^-1 counted as 60): 454.6 J/(mol K)
Rotational constants (GHz): 1.195, 0.518, 0.409

### O=[N+]([O-])[C@H]1C=CCCC1, C6H9NO2

Frequencies (harmonic, cm-1): 32, 91, 207, 252, 280, 362, 418, 460, 569, 633, 712, 743, 774, 838, 882, 923, 938, 965, 994, 1025, 1084, 1092, 1120, 1165, 1227, 1255, 1288, 1312, 1348, 1374, 1384, 1389, 1408, 1436, 1483, 1499, 1505, 1608, 1708, 3024, 3037, 3047, 3073, 3088, 3097, 3115, 3168, 3196
Zero-point energy: 392.5 kJ/mol
Entropy at 298.15 K (vibrations below 60 cm^-1 counted as 60): 370.2 J/(mol K)
Rotational constants (GHz): 3.454, 1.187, 0.990